# Conformers, computed (isolated molecules, atoms numbered as in the SMILES, hydrogens last, from a machine-learned potential, ±0.4 kJ/mol)

## N[C@H](CO)C(=O)NCOc1ccccc1

| conformer | shape | energy above the lowest (kJ/mol) |
| --- | --- | --- |
| 1 | H16-N1-C2-C3 45°; N1-C2-C3-O4 170°; C2-C3-O4-H21 54°; N1-C2-C5-O6 161°; C2-C5-N7-C8 176°; hydrogen bond O4-H···O6 1.96 Å | 0.00 |
| 2 | H16-N1-C2-C3 44°; N1-C2-C3-O4 171°; C2-C3-O4-H21 55°; N1-C2-C5-O6 158°; C2-C5-N7-C8 175°; hydrogen bond O4-H···O6 1.96 Å | 8.77 |
| 3 | H16-N1-C2-C3 48°; N1-C2-C3-O4 57°; C2-C3-O4-H21 174°; N1-C2-C5-O6 163°; C2-C5-N7-C8 176° | 8.87 |
| 4 | H16-N1-C2-C3 91°; N1-C2-C3-O4 -53°; C2-C3-O4-H21 66°; N1-C2-C5-O6 -91°; C2-C5-N7-C8 -167°; hydrogen bond N7-H···O4 2.02 Å | 12.92 |
| 5 | H16-N1-C2-C3 -41°; N1-C2-C3-O4 60°; C2-C3-O4-H21 -177°; N1-C2-C5-O6 -167°; C2-C5-N7-C8 170°; hydrogen bond N7-H···N1 2.14 Å | 14.54 |

## N#CBCOC(F)(F)F

| conformer | shape | energy above the lowest (kJ/mol) |
| --- | --- | --- |
| 1 | C2-B3-C4-O5 180°; B3-C4-O5-C6 180°; C4-O5-C6-F7 60° | 0.00 |
| 2 | C2-B3-C4-O5 0°; B3-C4-O5-C6 -180°; C4-O5-C6-F7 -60° | 0.88 |
| 3 | C2-B3-C4-O5 175°; B3-C4-O5-C6 -83°; C4-O5-C6-F7 174° | 3.72 |
| 4 | C2-B3-C4-O5 6°; B3-C4-O5-C6 90°; C4-O5-C6-F7 -53° | 5.41 |

## C[Si](C)(C)[C@@H]1SC[C@](F)(/C=N/c2cc(Cl)ccc2F)CS1

| conformer | shape | energy above the lowest (kJ/mol) |
| --- | --- | --- |
| 1 | C1-Si2-C5-S6 -65°; C7-C8-C10-N11 -23°; C10-N11-C12-C13 -131° | 0.00 |
| 2 | C1-Si2-C5-S6 75°; C7-C8-C10-N11 -88°; C10-N11-C12-C13 -135° | 3.07 |
| 3 | C1-Si2-C5-S6 -38°; C7-C8-C10-N11 -48°; C10-N11-C12-C13 -132°; Si2 on C5 axial; F9 on C8 axial; C10 on C8 equatorial | 3.74 |
| 4 | C1-Si2-C5-S6 -55°; C7-C8-C10-N11 -42°; C10-N11-C12-C13 -131°; Si2 on C5 axial; F9 on C8 axial; C10 on C8 equatorial | 4.60 |